Geometry, computed (isolated molecules, Å, at the energy minimum)

29
C9H15BrN4
H -2.835 -0.194 1.517
H -0.262 1.055 0.914
C -0.593 -1.111 -0.951
H -1.787 1.806 0.496
N 0.436 -1.538 0.004
H -2.816 -1.713 0.633
H 1.116 -2.112 -0.478
C 3.014 2.636 -1.417
C -1.101 -1.424 1.862
H -0.547 -0.630 2.356
N 1.846 1.031 -0.501
C -2.193 -0.877 0.959
H -1.137 -1.973 -1.361
C -1.591 -0.183 -0.270
N 1.681 2.966 -1.584
H -2.394 0.007 -0.986
C -0.987 1.174 0.107
H -0.713 -3.188 0.720
C -0.151 -2.321 1.093
C 1.026 1.974 -1.030
H 0.642 -2.682 1.746
H -0.779 2.713 -1.295
H 3.998 0.892 -0.431
N -0.353 1.844 -1.019
H 3.796 3.281 -1.777
Br -1.892 -2.449 3.319
H 1.545 0.151 -0.092
C 3.142 1.454 -0.755
H -0.111 -0.590 -1.778
SMILES: Br[C@H]1CNC[C@H](CNc2ncc[nH]2)C1

29
C9H15BrN4
C -1.135 -1.023 -0.835
N -0.708 -2.408 -0.984
H -1.711 -1.131 1.891
H -0.815 -4.250 -0.007
N 1.802 1.960 0.188
C 2.935 2.590 -0.301
H -0.362 1.418 1.488
H -1.909 1.093 0.688
H 3.891 2.463 0.176
H -0.065 -0.819 2.439
C -0.655 -1.209 1.610
H -1.092 -2.810 -1.827
N 1.277 3.169 -1.593
C -0.326 -2.668 1.367
H 0.740 3.501 -2.372
Br -0.777 -3.731 2.943
C -1.084 -3.210 0.171
H -0.906 -0.480 -1.750
C 2.638 3.341 -1.394
C 0.838 2.329 -0.617
H -2.221 -0.943 -0.655
N -0.482 1.907 -0.564
C -0.401 -0.394 0.341
H 0.742 -2.811 1.225
H -1.130 2.669 -0.684
C -0.825 1.049 0.569
H 0.669 -0.406 0.123
H 3.233 3.971 -2.028
H -2.161 -3.166 0.393
SMILES: Br[C@H]1CNC[C@@H](CNc2ncc[nH]2)C1

27
C9H16BrN
H 0.282 -0.546 1.351
H -2.114 -0.628 -1.842
C -0.168 -1.798 -0.305
H 0.051 -1.851 -1.373
C 2.467 1.024 0.267
C -1.755 0.659 -0.152
H 0.313 2.841 -0.148
Br 2.613 -1.054 -1.650
H -1.926 -1.846 0.949
H 3.485 1.021 0.655
C 0.443 -0.521 0.264
N 1.605 1.815 1.123
C -0.234 0.744 -0.259
C -1.679 -1.834 -0.118
H -2.081 -2.752 -0.547
C 0.283 1.976 0.519
H -2.202 1.547 -0.605
H 0.035 0.844 -1.317
H 2.495 1.512 -0.708
C -2.320 -0.613 -0.767
H -0.418 2.216 1.320
H 1.524 1.383 2.033
H -2.025 0.681 0.910
H 0.306 -2.668 0.155
C 1.965 -0.419 0.098
H 2.459 -1.094 0.794
H -3.404 -0.638 -0.649
SMILES: Br[C@H]1CNC[C@@H]2CCCC[C@H]21

27
C9H16BrN
H 0.383 2.678 -0.580
H -1.341 -0.828 0.946
C 0.919 -1.947 -0.209
H -1.638 1.749 0.556
C 0.671 0.539 -0.544
C -0.411 -0.585 1.470
C -0.568 0.771 2.148
H -0.262 -1.369 2.216
C -0.707 1.883 1.115
H 1.882 -1.975 -0.727
H 0.732 -1.141 -2.758
H 1.676 -0.417 1.079
C 0.766 -0.599 0.494
H -1.006 -2.362 -0.753
H -1.426 0.761 2.821
H 1.389 2.092 0.734
H 0.316 0.967 2.763
N -0.111 -2.225 -1.203
H -1.006 -1.386 -2.890
Br -0.461 1.537 -3.000
H 0.920 -2.757 0.522
C -0.418 0.207 -1.558
H -0.781 2.853 1.607
H 1.615 0.565 -1.099
C -0.202 -1.163 -2.191
H -1.411 0.269 -1.119
C 0.482 1.884 0.159
SMILES: Br[C@H]1CNC[C@@H]2CCCC[C@@H]21